# Enthalpies of isomers (computed, isolated molecules, 298.15 K)

## C13H18O2 (±3 kJ/mol)

{"isomer": "Cc1ccc(CC(=O)[C@@H](O)C(C)C)cc1", "relative_enthalpy_kj_per_mol": 0}
{"isomer": "C=CCC[C@@](O)(OC)c1ccc(C)cc1", "relative_enthalpy_kj_per_mol": 90}
{"isomer": "C=CC[C@@](O)(CCc1ccccc1)OC", "relative_enthalpy_kj_per_mol": 93}
{"isomer": "CO[C@@](O)(Cc1ccc(C)cc1)C1CC1", "relative_enthalpy_kj_per_mol": 106}
{"isomer": "CO[C@@](O)(CC1CC1)c1ccc(C)cc1", "relative_enthalpy_kj_per_mol": 111}
{"isomer": "CO[C@@](O)(CC1CCC1)c1ccccc1", "relative_enthalpy_kj_per_mol": 115}
{"isomer": "CO[C@@](O)(Cc1ccccc1)CC1CC1", "relative_enthalpy_kj_per_mol": 119}
{"isomer": "COc1ccc([C@@H](O)CC2CCC2)cc1", "relative_enthalpy_kj_per_mol": 142}

## C13H12ClNO (±1.1 kJ/mol)

{"isomer": "N#Cc1ccc([C@@H]2CC[C@@H](CCl)C2=O)cc1", "relative_enthalpy_kj_per_mol": 0}
{"isomer": "N#Cc1ccc([C@@H]2CC[C@H](CCl)C2=O)cc1", "relative_enthalpy_kj_per_mol": 1}

## C6H9BFNO4S2 (±1 kJ/mol)

{"isomer": "O=[N+]([O-])[C@@]12CSC[C@H](B(O)O)[C@]1(F)CS2", "relative_enthalpy_kj_per_mol": 0}
{"isomer": "O=[N+]([O-])[C@@]12CSC[C@@H](B(O)O)[C@]1(F)CS2", "relative_enthalpy_kj_per_mol": 6}
{"isomer": "O=[N+]([O-])[C@@]12CSC[C@@H](B(O)O)[C@@]1(F)CS2", "relative_enthalpy_kj_per_mol": 17}
{"isomer": "O=[N+]([O-])[C@@]12CSC[C@H](B(O)O)[C@@]1(F)CS2", "relative_enthalpy_kj_per_mol": 25}